Conformers of CN[C@H]1Nc2c(C(C)=O)[nH]c(N(C)CS(C)(=O)=O)c2[C@H]1C, computed (isolated molecules, atoms numbered as in the SMILES, hydrogens last, from a machine-learned potential, ±0.004 eV)

conformer: shape | relative energy (eV)
- 1: C1-N2-C3-N4 173°; C5-C6-C7-C8 0°; N10-C11-N12-C13 -154°; C11-N12-C14-S15 -87°; N12-C14-S15-C16 -177°; hydrogen bond N10-H···O17 2.11 Å | 0.000
- 2: C1-N2-C3-N4 174°; C5-C6-C7-C8 178°; N10-C11-N12-C13 -151°; C11-N12-C14-S15 -85°; N12-C14-S15-C16 -171°; hydrogen bond N10-H···O17 1.99 Å | 0.037
- 3: C1-N2-C3-N4 173°; C5-C6-C7-C8 -1°; N10-C11-N12-C13 -92°; C11-N12-C14-S15 -145°; N12-C14-S15-C16 60° | 0.040
- 4: C1-N2-C3-N4 -31°; C5-C6-C7-C8 177°; N10-C11-N12-C13 -173°; C11-N12-C14-S15 -100°; N12-C14-S15-C16 -56°; hydrogen bond N10-H···O18 1.98 Å | 0.050